Computed bond lengths and angles (isolated molecules, atoms numbered as in the SMILES, hydrogens last):

CS[C@@]1(S(C)(=O)=O)C[C@H]1/C=C(\C)C#Cc1ccncc1O:

bond,length (Å)
C1-S2,1.805
S2-C3,1.769
C3-S4,1.777
S4-C5,1.764
S4=O6,1.434
S4=O7,1.437
C3-C8,1.505
C8-C9,1.502
C9-C10,1.469
C10=C11,1.347
C11-C12,1.504
C11-C13,1.429
C13#C14,1.214
C14-C15,1.423
C15:C16,1.398
C16:C17,1.384
C17:N18,1.339
N18:C19,1.329
C19:C20,1.394
C20-O21,1.352
C9-C3,1.530
C20:C15,1.398

angle,value (degrees)
C1-S2-C3,101.7
S2-C3-S4,116.0
S2-C3-C8,118.1
S2-C3-C9,122.3
S4-C3-C8,115.6
S4-C3-C9,113.5
C8-C3-C9,59.3
C3-S4-C5,103.7
C3-S4-O6,108.6
C3-S4-O7,107.5
C5-S4-O6,108.3
C5-S4-O7,108.2
O6-S4-O7,119.5
C3-C8-C9,61.2

O/N=C/[C@@]1(COc2ccccc2)CC[C@@H]2NCN[C@@H]21:

bond,length (Å)
O1-N2,1.405
N2=C3,1.271
C3-C4,1.501
C4-C5,1.515
C5-O6,1.420
O6-C7,1.361
C7:C8,1.396
C8:C9,1.385
C9:C10,1.394
C10:C11,1.386
C11:C12,1.395
C4-C13,1.542
C13-C14,1.530
C14-C15,1.529
C15-N16,1.474
N16-C17,1.448
C17-N18,1.466
N18-C19,1.467
C19-C4,1.543
C12:C7,1.392
C19-C15,1.560

angle,value (degrees)
O1-N2-C3,110.5
N2-C3-C4,121.5
C3-C4-C5,108.8
C3-C4-C13,108.8
C3-C4-C19,111.9
C5-C4-C13,111.1
C5-C4-C19,113.2
C13-C4-C19,102.9
C4-C5-O6,107.3
C5-O6-C7,117.5
O6-C7-C8,115.6
O6-C7-C12,124.3
C8-C7-C12,120.1
C7-C8-C9,119.9

O/N=C/[C@@]1(COc2ccccc2)CC[C@H]2NCN[C@H]21:

bond,length (Å)
O1-N2,1.405
N2=C3,1.272
C3-C4,1.505
C4-C5,1.526
C5-O6,1.417
O6-C7,1.362
C7:C8,1.396
C8:C9,1.384
C9:C10,1.394
C10:C11,1.386
C11:C12,1.395
C4-C13,1.533
C13-C14,1.525
C14-C15,1.530
C15-N16,1.466
N16-C17,1.462
C17-N18,1.468
N18-C19,1.466
C19-C4,1.556
C12:C7,1.392
C19-C15,1.569

angle,value (degrees)
O1-N2-C3,110.5
N2-C3-C4,120.8
C3-C4-C5,105.5
C3-C4-C13,112.6
C3-C4-C19,110.9
C5-C4-C13,113.2
C5-C4-C19,111.4
C13-C4-C19,103.4
C4-C5-O6,108.6
C5-O6-C7,117.4
O6-C7-C8,115.6
O6-C7-C12,124.3
C8-C7-C12,120.1
C7-C8-C9,120.0